## Bond lengths and angles, calculated (isolated molecules, atoms numbered as in the SMILES, hydrogens last)

### CP(C)/C=N/C[SiH3]

bond: length (Å)
C1-P2: 1.828
P2-C3: 1.840
P2-C4: 1.820
C4=N5: 1.272
N5-C6: 1.452
C6-Si7: 1.882

angle: value (degrees)
C1-P2-C3: 100.9
C1-P2-C4: 99.9
C3-P2-C4: 98.0
P2-C4-N5: 122.7
C4-N5-C6: 117.8
N5-C6-Si7: 108.9

### COC(=O)NC(=O)c1nnns1

bond: length (Å)
C1-O2: 1.434
O2-C3: 1.341
C3=O4: 1.195
C3-N5: 1.393
N5-C6: 1.373
C6=O7: 1.204
C6-C8: 1.496
C8:N9: 1.308
N9:N10: 1.355
N10:N11: 1.282
N11:S12: 1.672
S12:C8: 1.688

angle: value (degrees)
C1-O2-C3: 113.7
O2-C3-O4: 126.1
O2-C3-N5: 107.6
O4-C3-N5: 126.3
C3-N5-C6: 125.4
N5-C6-O7: 127.5
N5-C6-C8: 111.8
O7-C6-C8: 120.7
C6-C8-N9: 124.3
C6-C8-S12: 123.4
N9-C8-S12: 112.3
C8-N9-N10: 111.1
N9-N10-N11: 115.2
N10-N11-S12: 111.7

### CC[P@]([C@H](C)C(=O)O)n1nnc(N)n1

bond: length (Å)
C1-C2: 1.525
C2-P3: 1.834
P3-C4: 1.855
C4-C5: 1.531
C4-C6: 1.504
C6=O7: 1.207
C6-O8: 1.345
P3-N9: 1.763
N9:N10: 1.323
N10:N11: 1.307
N11:C12: 1.356
C12-N13: 1.372
C12:N14: 1.322
N14:N9: 1.348

angle: value (degrees)
C1-C2-P3: 111.2
C2-P3-C4: 100.8
C2-P3-N9: 97.0
C4-P3-N9: 95.0
P3-C4-C5: 111.4
P3-C4-C6: 107.5
C5-C4-C6: 111.5
C4-C6-O7: 124.9
C4-C6-O8: 112.6
O7-C6-O8: 122.5
P3-N9-N10: 121.5
P3-N9-N14: 125.5
N10-N9-N14: 113.0
N9-N10-N11: 107.1